Computed vibrations (isolated molecules, harmonic)

CC(=O)O[C@H](Cl)CO, C4H7ClO3

Frequencies (harmonic, cm-1): 57, 71, 97, 140, 182, 207, 321, 369, 387, 453, 472, 600, 653, 814, 861, 954, 1021, 1072, 1075, 1097, 1134, 1232, 1248, 1278, 1374, 1395, 1415, 1427, 1480, 1487, 1504, 1831, 3049, 3068, 3137, 3143, 3153, 3186, 3842
Zero-point energy: 71.9 kcal/mol
Entropy at 298.15 K (vibrations below 60 cm^-1 counted as 60): 401.8 J/(mol K)
Rotational constants (GHz): 2.011, 1.301, 0.909

COCC[C@H](O)[C@@H]1CO1, C6H12O3

Frequencies (harmonic, cm-1): 47, 90, 118, 179, 210, 248, 252, 294, 338, 393, 456, 552, 571, 715, 768, 828, 882, 908, 963, 978, 1014, 1066, 1081, 1114, 1153, 1165, 1173, 1180, 1193, 1220, 1262, 1275, 1283, 1336, 1380, 1388, 1432, 1442, 1467, 1477, 1487, 1502, 1513, 1523, 1531, 3000, 3008, 3035, 3046, 3052, 3072, 3098, 3112, 3125, 3143, 3228, 3716
Zero-point energy: 114.5 kcal/mol
Entropy at 298.15 K (vibrations below 60 cm^-1 counted as 60): 402.4 J/(mol K)
Rotational constants (GHz): 2.347, 1.244, 1.067